## Reaction enthalpies from bond strengths (calculated, gas phase, 298.15 K, bond dissociation enthalpies in kJ/mol, ±2 kJ/mol)

CC(C)(C#N)CCc1ccccc1 + Cl (hydrogen chloride) → CC(C)(C#N)CCc1ccc(Cl)cc1 + [H][H] (hydrogen); broken C-H in CC(C)(C#N)CCc1ccccc1 473, Cl-H in Cl (hydrogen chloride) 431; formed C-Cl in CC(C)(C#N)CCc1ccc(Cl)cc1 406, H-H in [H][H] (hydrogen) 435; ΔH 904 - 841 = 63 kJ/mol

Cc1ccc(CN(C)[N+](=O)[O-])cc1 + BrBr (bromine) → CN(CBr)[N+](=O)[O-] + Cc1ccc(Br)cc1; broken C-C in Cc1ccc(CN(C)[N+](=O)[O-])cc1 402, Br-Br in BrBr (bromine) 192; formed C-Br in CN(CBr)[N+](=O)[O-] 267, C-Br in Cc1ccc(Br)cc1 345; ΔH 594 - 612 = -18 kJ/mol